**Computed isomers (isolated molecules, 298.15 K)**

C11H10FNO2 (±0.011 eV):

isomer: ΔH relative to the lowest isomer listed (eV)
- C=C/C=N/OC(=O)Cc1ccc(F)cc1: 0.000
- C=C/C=N\OC(=O)Cc1ccc(F)cc1: 0.033

C5H11OPS (±0.008 eV):

- C=C(C)C[P@@H][S@@](C)=O: 0.000
- C=C(C)C[P@@H][S@](C)=O: 0.026

C11H13NS2 (±0.01 eV):

- C=C[C@@H](SC)S/C=C/c1ccncc1: 0.000
- C=C[C@@H](SC)S/C=C\c1ccncc1: 0.020

C15H25NO4 (±0.013 eV):

- CO[C@@H]1[C@@H]2CCC[C@H]2C[C@H]2[C@@H]1C[C@@H]2O[C@@H](O)NC(C)=O: 0.000
- CO[C@@H]1[C@@H]2CCC[C@H]2C[C@@H]2[C@H]1C[C@@H]2O[C@H](O)NC(C)=O: 0.012
- CO[C@@H]1[C@@H]2CCC[C@H]2C[C@@H]2[C@H]1C[C@H]2O[C@H](O)NC(C)=O: 0.069
- CO[C@@H]1[C@@H]2CCC[C@@H]2C[C@H]2[C@H]1C[C@H]2O[C@@H](O)NC(C)=O: 0.327

C13H18N2 (±0.011 eV):

- C=CCCN(C)/C=C/c1ccc(N)cc1: 0.000
- C=CCCN(C)/C=C\c1ccc(N)cc1: 0.148

C7H10O2 (±0.008 eV):

- O=C(O)[C@H]1[C@@H]2CCC[C@@H]21: 0.000
- O=C(O)[C@@H]1[C@@H]2CCC[C@@H]21: 0.240

C15H14N2 (±0.03 eV):

- NCc1cccc2cc(-c3ccccc3)[nH]c12: 0.000
- Nc1cc2cccc(Cc3ccccc3)c2[nH]1: 0.024
- NCc1cc2cccc(-c3ccccc3)c2[nH]1: 0.078
- N#CCc1cccc(Cc2ccc(N)cc2)c1: 0.436
- N#Cc1cccc(NCCc2ccccc2)c1: 0.648
- N#Cc1ccc([C@@H](CN)c2ccccc2)cc1: 0.663
- N#C[C@@H](CCc1ccccc1)c1ccncc1: 0.731
- N#CCNc1cccc(Cc2ccccc2)c1: 0.855

C11H13F7N2O3 (±0.014 eV):

- CCO[C@@](F)([C@@H](C)c1n[nH]c(OC(F)(F)F)c1CO)C(F)(F)F: 0.000
- CCO[C@@](F)([C@H](C)c1n[nH]c(OC(F)(F)F)c1CO)C(F)(F)F: 0.047